Acidities, computed (gas phase, 298.15 K, from a machine-learned potential, ±0.02 eV):

CS(=O)(=O)COC(=O)c1cccc(CN)c1:

ion formed: atom, deprotonation enthalpy (eV)
[CH2-]S(=O)(=O)COC(=O)c1cccc(CN)c1: C, 15.582
CS(=O)(=O)[CH-]OC(=O)c1cccc(CN)c1: C, 15.593
CS(=O)(=O)COC(=O)c1cccc(C[NH-])c1: N, 16.458

OCc1cncc(Cl)c1:

[O-]Cc1cncc(Cl)c1: O, 15.594